## Bond dissociation enthalpies (computed, isolated molecules, 298.15 K, ±0.5 kcal/mol)

### COc1cc2cccc(CN)c2[nH]1

bond: radicals formed; bond dissociation enthalpy (kcal/mol)
C-O: methyl radical, [CH3] + NCc1cccc2cc([O])[nH]c12; 48.7
C-N: [CH2]c1cccc2cc(OC)[nH]c12 + amino radical, [NH2]; 75.5
C-H: COc1cc2cccc([CH]N)c2[nH]1 + hydrogen atom, [H]; 84.1
N-H: COC1=Cc2cccc(CN)c2[N]1 + hydrogen atom, [H]; 85.3
C-H: [CH2]Oc1cc2cccc(CN)c2[nH]1 + hydrogen atom, [H]; 98.7
C-C: COc1cc2ccc[c]c2[nH]1 + [CH2]N; 99.5
N-H: COc1cc2cccc(C[NH])c2[nH]1 + hydrogen atom, [H]; 100.6
C-O: methoxy radical, C[O] + NCc1cccc2c[c][nH]c12; 108.5
C-H: COc1cc2c[c]cc(CN)c2[nH]1 + hydrogen atom, [H]; 112.8
C-H: COc1cc2cc[c]c(CN)c2[nH]1 + hydrogen atom, [H]; 113.0
C-H: COc1cc2[c]ccc(CN)c2[nH]1 + hydrogen atom, [H]; 113.1
C-H: COc1[c]c2cccc(CN)c2[nH]1 + hydrogen atom, [H]; 120.3

### CP(C)c1cnn[nH]1

C-P: methyl radical, [CH3] + C[P]c1cnn[nH]1; 70.5
C-P: C[P]C + [c]1cnn[nH]1; 95.8
C-H: [CH2]P(C)c1cnn[nH]1 + hydrogen atom, [H]; 98.1
N-H: CP(C)C1=CN=N[N]1 + hydrogen atom, [H]; 100.7
C-H: CP(C)c1[c]nn[nH]1 + hydrogen atom, [H]; 119.0

### Oc1ncc(CCCC2COCC3CCOCC23)[nH]1

C-C: [CH2]c1cnc(O)[nH]1 + [CH2]CC1COCC2CCOCC12; 73.0
O-H: [O]c1ncc(CCCC2COCC3CCOCC23)[nH]1 + hydrogen atom, [H]; 76.6
N-H: OC1=NC=C(CCCC2COCC3CCOCC23)[N]1 + hydrogen atom, [H]; 84.7
C-H: Oc1ncc([CH]CCC2COCC3CCOCC23)[nH]1 + hydrogen atom, [H]; 86.2
C-C: [CH2]Cc1cnc(O)[nH]1 + [CH2]C1COCC2CCOCC12; 87.0
C-C: [CH2]CCc1cnc(O)[nH]1 + [CH]1COCC2CCOCC12; 88.1
C-H: Oc1ncc(CCCC2COCC3C[CH]OCC32)[nH]1 + hydrogen atom, [H]; 96.0
C-H: Oc1ncc(CCCC2[CH]OCC3CCOCC23)[nH]1 + hydrogen atom, [H]; 96.1
C-H: Oc1ncc(CCCC2CO[CH]C3CCOCC32)[nH]1 + hydrogen atom, [H]; 96.1
C-H: Oc1ncc(CC[CH]C2COCC3CCOCC23)[nH]1 + hydrogen atom, [H]; 96.4
C-H: Oc1ncc(C[CH]CC2COCC3CCOCC23)[nH]1 + hydrogen atom, [H]; 97.5
C-H: Oc1ncc(CCCC2COC[C]3CCOCC32)[nH]1 + hydrogen atom, [H]; 97.5
C-H: Oc1ncc(CCC[C]2COCC3CCOCC23)[nH]1 + hydrogen atom, [H]; 97.6
C-H: Oc1ncc(CCCC2COCC3CCO[CH]C23)[nH]1 + hydrogen atom, [H]; 97.8
C-H: Oc1ncc(CCCC2COCC3CCOC[C]23)[nH]1 + hydrogen atom, [H]; 98.0
C-H: Oc1ncc(CCCC2COCC3[CH]COCC32)[nH]1 + hydrogen atom, [H]; 100.8
C-C: Oc1nc[c][nH]1 + [CH2]CCC1COCC2CCOCC12; 111.5
C-H: Oc1n[c]c(CCCC2COCC3CCOCC23)[nH]1 + hydrogen atom, [H]; 118.1
C-O: hydroxyl radical, [OH] + [c]1ncc(CCCC2COCC3CCOCC23)[nH]1; 119.2

### C#CCC=CC(=O)CC

C-H: C#C[CH]C=CC(=O)CC + hydrogen atom, [H]; 77.1
C-C: C#CCC=C[C]=O + ethyl radical, [CH2]C; 83.6
C-C: C#CCC=CC([CH2])=O + methyl radical, [CH3]; 84.2
C-C: C#C[CH2] + [CH]=CC(=O)CC; 89.9
C-H: C#CCC=CC(=O)[CH]C + hydrogen atom, [H]; 90.7
C-C: [CH]=CCC#C + CC[C]=O; 97.5
C-H: C#CCC=CC(=O)C[CH2] + hydrogen atom, [H]; 101.5
C-C: [C]#C + [CH2]C=CC(=O)CC; 107.5
C-H: C#CC[C]=CC(=O)CC + hydrogen atom, [H]; 109.4
C-H: C#CCC=[C]C(=O)CC + hydrogen atom, [H]; 110.9
C-H: [C]#CCC=CC(=O)CC + hydrogen atom, [H]; 133.5

### C=CC(O)c1ccc(C(F)(F)F)cc1

C-O: C=C[CH]c1ccc(C(F)(F)F)cc1 + hydroxyl radical, [OH]; 73.2
C-H: C=C[C](O)c1ccc(C(F)(F)F)cc1 + hydrogen atom, [H]; 77.1
C-C: C=C[CH]O + FC(F)(F)c1cc[c]cc1; 84.0
C-C: vinyl radical, [CH]=C + O[CH]c1ccc(C(F)(F)F)cc1; 84.5
O-H: C=CC([O])c1ccc(C(F)(F)F)cc1 + hydrogen atom, [H]; 107.2
C-H: C=[C]C(O)c1ccc(C(F)(F)F)cc1 + hydrogen atom, [H]; 110.4
C-C: C=CC(O)c1cc[c]cc1 + F[C](F)F; 111.1
C-H: [CH]=CC(O)c1ccc(C(F)(F)F)cc1 + hydrogen atom, [H]; 111.3
C-H: C=CC(O)c1[c]cc(C(F)(F)F)cc1 + hydrogen atom, [H]; 113.4
C-H: C=CC(O)c1c[c]c(C(F)(F)F)cc1 + hydrogen atom, [H]; 114.1
C-F: C=CC(O)c1ccc([C](F)F)cc1 + fluorine atom, [F]; 119.5

### CN(C)CC(C)(C)O

C-N: methyl radical, [CH3] + C[N]CC(C)(C)O; 76.1
C-C: [CH2]N(C)C + C[C](C)O; 77.9
C-N: C[N]C + [CH2]C(C)(C)O; 80.6
C-C: C[C](O)CN(C)C + methyl radical, [CH3]; 82.4
C-H: [CH2]N(C)CC(C)(C)O + hydrogen atom, [H]; 92.3
C-H: CN(C)[CH]C(C)(C)O + hydrogen atom, [H]; 94.9
C-O: C[C](C)CN(C)C + hydroxyl radical, [OH]; 96.1
C-H: [CH2]C(C)(O)CN(C)C + hydrogen atom, [H]; 103.1
O-H: CN(C)CC(C)(C)[O] + hydrogen atom, [H]; 106.1

### NC(=O)c1cccc(C(=O)C[N+](=O)[O-])c1

C-N: [CH2]C(=O)c1cccc(C(N)=O)c1 + O=[N+][O-]; 51.2
C-C: NC(=O)c1cccc([C]=O)c1 + [CH2][N+](=O)[O-]; 80.6
C-H: NC(=O)c1cccc(C(=O)[CH][N+](=O)[O-])c1 + hydrogen atom, [H]; 98.3
C-N: amino radical, [NH2] + O=[C]c1cccc(C(=O)C[N+](=O)[O-])c1; 99.7
C-C: NC(=O)c1c[c]ccc1 + O=[C]C[N+](=O)[O-]; 99.9
C-C: N[C]=O + O=C(C[N+](=O)[O-])c1c[c]ccc1; 101.4
C-H: NC(=O)c1[c]c(C(=O)C[N+](=O)[O-])ccc1 + hydrogen atom, [H]; 109.7
N-H: [NH]C(=O)c1cccc(C(=O)C[N+](=O)[O-])c1 + hydrogen atom, [H]; 111.5
C-H: NC(=O)c1[c]ccc(C(=O)C[N+](=O)[O-])c1 + hydrogen atom, [H]; 111.6
C-H: NC(=O)c1cc[c]c(C(=O)C[N+](=O)[O-])c1 + hydrogen atom, [H]; 112.6
C-H: NC(=O)c1c[c]cc(C(=O)C[N+](=O)[O-])c1 + hydrogen atom, [H]; 113.3

### CC(C)(C)N1CCC(Cl)CC1

C-N: tert-butyl radical, C[C](C)C + ClC1CC[N]CC1; 75.8
C-C: methyl radical, [CH3] + C[C](C)N1CCC(Cl)CC1; 80.8
C-Cl: CC(C)(C)N1CC[CH]CC1 + chlorine atom, [Cl]; 86.1
C-H: CC(C)(C)N1[CH]CC(Cl)CC1 + hydrogen atom, [H]; 90.8
C-H: CC(C)(C)N1CC[C](Cl)CC1 + hydrogen atom, [H]; 97.4
C-H: CC(C)(C)N1C[CH]C(Cl)CC1 + hydrogen atom, [H]; 99.1
C-H: [CH2]C(C)(C)N1CCC(Cl)CC1 + hydrogen atom, [H]; 101.1